**Reaction energies (calculated, gas phase, 298.15 K, ±0.7 kcal/mol)**

| reaction | type | reaction enthalpy (kcal/mol) | ΔG (kcal/mol) | log10 K |
| --- | --- | --- | --- | --- |
| CCCCc1ccccc1 + chlorine, ClCl ⇌ CCCCc1ccc(Cl)cc1 + hydrogen chloride, Cl | chlorination of the aromatic ring | -29.6 | -29.0 | 21.3 |
| C=CCN(C)C(=O)CN + water, O ⇌ CN(CCCO)C(=O)CN | addition of water to the C=C bond | -12.0 | 1.2 | -0.9 |
| COC(=O)ON=Cc1ccco1 + hydrogen, [H][H] ⇌ COC(=O)ONCc1ccco1 | hydrogenation of the C=N bond | -17.3 | -8.3 | 6.1 |
| C#Cc1ccc2nc(C#C)[nH]c2c1 + methane, C ⇌ acetylene, C#C + C#Cc1nc2ccc(C)cc2[nH]1 | exchange of groups with methane | 8.2 | 7.6 | -5.5 |
| CCNS(=O)(=O)CO ⇌ CCNS(=O)(=O)C=O + hydrogen, [H][H] | loss of hydrogen from the alcohol | 25.8 | 16.7 | -12.3 |
| CC(=O)OC1CCCC(C(C)C)O1 + methane, C ⇌ ethane, CC + CCC1CCCC(OC(C)=O)O1 | exchange of groups with methane | 3.6 | 2.4 | -1.8 |
| CSC(C)=S + chlorine, ClCl ⇌ CC(=S)SCCl + hydrogen chloride, Cl | chlorination of a saturated carbon | -23.6 | -23.4 | 17.1 |